Bond dissociation enthalpy by substituent (calculated, isolated molecules, 298.15 K, from a machine-learned potential, ±1.9 kJ/mol)

{"substituent": "carbamoyl", "molecule": "NCCCCCC(N)=O", "product": "NC[CH]CCCC(N)=O + [H]", "bond_dissociation_enthalpy_kj_per_mol": 405.0}
{"substituent": "methoxy", "molecule": "COCCCCCN", "product": "COCCC[CH]CN + [H]", "bond_dissociation_enthalpy_kj_per_mol": 412.7}
{"substituent": "benzyl", "molecule": "NCCCCCCc1ccccc1", "product": "NC[CH]CCCCc1ccccc1 + [H]", "bond_dissociation_enthalpy_kj_per_mol": 414.4}
{"substituent": "vinyl", "molecule": "C=CCCCCCN", "product": "C=CCCC[CH]CN + [H]", "bond_dissociation_enthalpy_kj_per_mol": 414.6}
{"substituent": "acetyl", "molecule": "CC(=O)CCCCCN", "product": "CC(=O)CCC[CH]CN + [H]", "bond_dissociation_enthalpy_kj_per_mol": 416.9}